## Heats of reaction, calculated (gas phase, 298.15 K, machine-learned potential, ±3 kJ/mol)

reaction	type	heat of reaction (kJ/mol)	ΔG (kJ/mol)	log10 K
CSC=NOC(C)=O + ClCl (chlorine) ⇌ CC(=O)ON=CSCCl + Cl (hydrogen chloride)	chlorination of a saturated carbon	-105	-102	17.9
CSC=NOC(C)=O + [H][H] (hydrogen) ⇌ CSCNOC(C)=O	hydrogenation of the C=N bond	-80	-40	7.1
CSC=NOC(C)=O + OO (hydrogen peroxide) ⇌ CC(=O)ON=CS(C)=O + O (water)	oxidation of the sulfur atom with hydrogen peroxide	-181	-172	30.2
CSC=NOC(C)=O + C (methane) ⇌ CC (ethane) + CSC=NOC=O	exchange of groups with methane	37	37	-6.4
O=C(CCF)ON=CS + ClCl (chlorine) ⇌ O=C(CC(F)Cl)ON=CS + Cl (hydrogen chloride)	chlorination of a saturated carbon	-125	-121	21.2
O=C(CCF)ON=CS + C (methane) ⇌ CC(=O)ON=CS + CCF	exchange of groups with methane	4	-5	0.9
O=C(CCF)ON=CS + ClCl (chlorine) ⇌ O=C(ON=CS)C(Cl)CF + Cl (hydrogen chloride)	chlorination of a saturated carbon	-98	-96	16.8
O=C(CCF)ON=CS + [H][H] (hydrogen) ⇌ O=C(CCF)ONCS	hydrogenation of the C=N bond	-74	-38	6.7